Conformers (computed, gas phase, atoms numbered as in the SMILES, hydrogens last, machine-learned potential, ±0.4 kJ/mol)

N#C[C@H](CC=O)CCCl:

conformer	shape	ΔE (kJ/mol)
1	C2-C3-C4-C5 -62°; C3-C4-C5-O6 -1°; C2-C3-C7-C8 -63°; C3-C7-C8-Cl9 -65°	0.00
2	C2-C3-C4-C5 173°; C3-C4-C5-O6 -12°; C2-C3-C7-C8 62°; C3-C7-C8-Cl9 81°	0.30
3	C2-C3-C4-C5 -61°; C3-C4-C5-O6 -119°; C2-C3-C7-C8 -59°; C3-C7-C8-Cl9 -63°	2.00
4	C2-C3-C4-C5 171°; C3-C4-C5-O6 125°; C2-C3-C7-C8 -61°; C3-C7-C8-Cl9 -64°	2.11
5	C2-C3-C4-C5 -67°; C3-C4-C5-O6 -4°; C2-C3-C7-C8 173°; C3-C7-C8-Cl9 56°	2.27

CCCOC(=O)CN:

conformer	shape	ΔE (kJ/mol)
1	C1-C2-C3-O4 63°; C2-C3-O4-C5 -179°; C3-O4-C5-O6 0°; O4-C5-C7-N8 -180°; C5-C7-N8-H18 -57°	0.00
2	C1-C2-C3-O4 -178°; C2-C3-O4-C5 -83°; C3-O4-C5-O6 -1°; O4-C5-C7-N8 179°; C5-C7-N8-H18 57°	0.31
3	C1-C2-C3-O4 -180°; C2-C3-O4-C5 -180°; C3-O4-C5-O6 0°; O4-C5-C7-N8 179°; C5-C7-N8-H18 -58°	0.49
4	C1-C2-C3-O4 -60°; C2-C3-O4-C5 -84°; C3-O4-C5-O6 0°; O4-C5-C7-N8 179°; C5-C7-N8-H18 -57°	0.68
5	C1-C2-C3-O4 64°; C2-C3-O4-C5 -105°; C3-O4-C5-O6 -1°; O4-C5-C7-N8 179°; C5-C7-N8-H18 58°	1.81

CC/C=C\CC1CC1:

conformer	shape	ΔE (kJ/mol)
1	C1-C2-C3-C4 -118°; C3-C4-C5-C6 109°; C4-C5-C6-C7 -86°	0.00
2	C1-C2-C3-C4 -115°; C3-C4-C5-C6 -116°; C4-C5-C6-C7 -81°	0.02
3	C1-C2-C3-C4 115°; C3-C4-C5-C6 -112°; C4-C5-C6-C7 -83°	0.12
4	C1-C2-C3-C4 115°; C3-C4-C5-C6 111°; C4-C5-C6-C7 -84°	0.69
5	C1-C2-C3-C4 -115°; C3-C4-C5-C6 -120°; C4-C5-C6-C7 154°	0.87

C=Cc1cccc(C(=O)CC(N)=O)c1:

conformer	shape	ΔE (kJ/mol)
1	C1-C2-C3-C4 -166°; C6-C7-C8-O9 15°; C7-C8-C10-C11 -86°; C8-C10-C11-N12 -64°; C10-C11-N12-H23 172°	0.00
2	C1-C2-C3-C4 -8°; C6-C7-C8-O9 -164°; C7-C8-C10-C11 -90°; C8-C10-C11-N12 -62°; C10-C11-N12-H23 11°	2.10
3	C1-C2-C3-C4 10°; C6-C7-C8-O9 -164°; C7-C8-C10-C11 -88°; C8-C10-C11-N12 -60°; C10-C11-N12-H23 10°	2.22
4	C1-C2-C3-C4 -172°; C6-C7-C8-O9 -163°; C7-C8-C10-C11 -90°; C8-C10-C11-N12 -61°; C10-C11-N12-H23 173°	2.24

NCOc1cccc(CN)c1:

conformer	shape	ΔE (kJ/mol)
1	H12-N1-C2-O3 57°; N1-C2-O3-C4 72°; C2-O3-C4-C5 -173°; C7-C8-C9-N10 133°; C8-C9-N10-H21 175°	0.00
2	H12-N1-C2-O3 61°; N1-C2-O3-C4 179°; C2-O3-C4-C5 1°; C7-C8-C9-N10 88°; C8-C9-N10-H21 57°	2.04
3	H12-N1-C2-O3 -59°; N1-C2-O3-C4 -72°; C2-O3-C4-C5 -8°; C7-C8-C9-N10 -88°; C8-C9-N10-H21 -59°	2.34
4	H12-N1-C2-O3 -60°; N1-C2-O3-C4 -179°; C2-O3-C4-C5 -180°; C7-C8-C9-N10 -88°; C8-C9-N10-H21 -58°	2.37
5	H12-N1-C2-O3 60°; N1-C2-O3-C4 -179°; C2-O3-C4-C5 -1°; C7-C8-C9-N10 43°; C8-C9-N10-H21 -178°	2.72

COCC/N=C(\COC)OC:

conformer	shape	ΔE (kJ/mol)
1	C1-O2-C3-C4 -175°; O2-C3-C4-N5 70°; C3-C4-N5-C6 -101°; N5-C6-C7-O8 -65°; C6-C7-O8-C9 -64°	0.00
2	C1-O2-C3-C4 -174°; O2-C3-C4-N5 71°; C3-C4-N5-C6 -103°; N5-C6-C7-O8 -71°; C6-C7-O8-C9 179°	3.06
3	C1-O2-C3-C4 -178°; O2-C3-C4-N5 -175°; C3-C4-N5-C6 -109°; N5-C6-C7-O8 59°; C6-C7-O8-C9 68°	4.72
4	C1-O2-C3-C4 -179°; O2-C3-C4-N5 -176°; C3-C4-N5-C6 -105°; N5-C6-C7-O8 62°; C6-C7-O8-C9 -177°	6.27
5	C1-O2-C3-C4 -83°; O2-C3-C4-N5 -179°; C3-C4-N5-C6 -108°; N5-C6-C7-O8 58°; C6-C7-O8-C9 68°	7.18